# Computed proton affinities (isolated molecules, 298.15 K, ±2 kJ/mol)

## CC(C)(C)C1CCCC1S(C)(=O)=O

ion formed: atom; proton affinity (kJ/mol)
CC(C)(C)C1CCCC1S(C)(=O)=[OH+]: O; 837

## CC(C)C1CCCC1C#N

CC(C)C1CCCC1C#[NH+]: N; 825

## CC(C)C1CCCC1CN

CC(C)C1CCCC1C[NH3+]: N; 934

## CC(C)C1CCCC1CO

CC(C)C1CCCC1C[OH2+]: O; 811